# Effects of one substituent, calculated (isolated molecules, 298.15 K, machine-learned potential, ±2 kJ/mol)

## Bond dissociation enthalpy

substituent,molecule,product,bond dissociation enthalpy (kJ/mol)
carbamoyl,NC(=O)COC(=S)CBr,NC(=O)COC(=S)[CH]Br + [H],363
hydroxymethyl,OCCOC(=S)CBr,OCCOC(=S)[CH]Br + [H],363
4-cyanophenyl,N#Cc1ccc(COC(=S)CBr)cc1,N#Cc1ccc(COC(=S)[CH]Br)cc1 + [H],363
H,COC(=S)CBr,COC(=S)[CH]Br + [H],363
methyl,CCOC(=S)CBr,CCOC(=S)[CH]Br + [H],363
4-nitrophenyl,O=[N+]([O-])c1ccc(COC(=S)CBr)cc1,O=[N+]([O-])c1ccc(COC(=S)[CH]Br)cc1 + [H],364
dihydroxyboryl,OB(O)COC(=S)CBr,OB(O)COC(=S)[CH]Br + [H],370

substituent,molecule,product,bond dissociation enthalpy (kJ/mol)
H,COC[N+](=O)[O-],C[O] + [CH2][N+](=O)[O-],353
bromo,O=[N+]([O-])COCBr,[CH2][N+](=O)[O-] + [O]CBr,356
carbamoyl,NC(=O)COC[N+](=O)[O-],NC(=O)C[O] + [CH2][N+](=O)[O-],356
methylsulfonyl,CS(=O)(=O)COC[N+](=O)[O-],CS(=O)(=O)C[O] + [CH2][N+](=O)[O-],358
methylthio,CSCOC[N+](=O)[O-],CSC[O] + [CH2][N+](=O)[O-],359
hydroxy,O=[N+]([O-])COCO,[CH2][N+](=O)[O-] + [O]CO,359
methoxy,COCOC[N+](=O)[O-],COC[O] + [CH2][N+](=O)[O-],359
formyl,O=CCOC[N+](=O)[O-],[O]CC=O + [CH2][N+](=O)[O-],361
cyclopropyl,O=[N+]([O-])COCC1CC1,[CH2][N+](=O)[O-] + [O]CC1CC1,362
dimethylamino,CN(C)COC[N+](=O)[O-],CN(C)C[O] + [CH2][N+](=O)[O-],363
aminomethyl,NCCOC[N+](=O)[O-],NCC[O] + [CH2][N+](=O)[O-],365
benzyl,O=[N+]([O-])COCCc1ccccc1,[CH2][N+](=O)[O-] + [O]CCc1ccccc1,365

## Deprotonation enthalpy

substituent,molecule,product,deprotonation enthalpy (kJ/mol)
nitro,CSc1cccc(NC[N+](=O)[O-])c1,CSc1cccc(N[CH-][N+](=O)[O-])c1,1452
formyl,CSc1cccc(NCC=O)c1,CSc1cccc(N[CH-]C=O)c1,1465
acetyl,CSc1cccc(NCC(C)=O)c1,CSc1cccc(N[CH-]C(C)=O)c1,1476
carboxy,CSc1cccc(NCC(=O)O)c1,CSc1cccc(N[CH-]C(=O)O)c1,1494
methylsulfonyl,CSc1cccc(NCS(C)(=O)=O)c1,CSc1cccc(N[CH-]S(C)(=O)=O)c1,1494
cyano,CSc1cccc(NCC#N)c1,CSc1cccc(N[CH-]C#N)c1,1506
methoxycarbonyl,COC(=O)CNc1cccc(SC)c1,COC(=O)[CH-]Nc1cccc(SC)c1,1506
carbamoyl,CSc1cccc(NCC(N)=O)c1,CSc1cccc(N[CH-]C(N)=O)c1,1524